Calculated heats of reaction (gas phase, 298.15 K, ±0.7 kcal/mol):

reaction                                                                                                       type                                                   ΔH (kcal/mol)
C=CCCCC(Cl)CN + water (O) = CC(O)CCCC(Cl)CN                                                                    addition of water to the C=C bond                      -11.8
C=CCCCC(Cl)CN + hydrogen bromide (Br) = CC(Br)CCCC(Cl)CN                                                       addition of hydrogen bromide to the C=C bond           -19.4
C=CCCCC(Cl)CN + hydrogen chloride (Cl) = NCC(Cl)CCCCCCl                                                        addition of hydrogen chloride to the C=C bond          -14.3
C=CCCCC(Cl)CN + methane (C) = 1-butene (C=CCC) + CCC(Cl)CN                                                     exchange of groups with methane                        2.5
CC(=O)Oc1cc2ccc(F)cc2o1 + nitric acid (O[N+](=O)[O-]) = CC(=O)Oc1cc2cc([N+](=O)[O-])c(F)cc2o1 + water (O)      nitration of the aromatic ring with nitric acid        -23.4
CC(=O)Oc1cc2ccc(F)cc2o1 + water (O) = acetic acid (CC(=O)O) + Oc1cc2ccc(F)cc2o1                                hydrolysis of the C(=O)-O bond                         -3.2
CC(=O)Oc1cc2ccc(F)cc2o1 + chlorine (ClCl) = CC(=O)Oc1cc2c(Cl)cc(F)cc2o1 + hydrogen chloride (Cl)               chlorination of the aromatic ring                      -28.7
CC(=O)Oc1cc2ccc(F)cc2o1 + chlorine (ClCl) = CC(=O)Oc1cc2cc(Cl)c(F)cc2o1 + hydrogen chloride (Cl)               chlorination of the aromatic ring                      -26.2
CN(C)COC(=O)NCF + water (O) = CN(C)CO + O=C(O)NCF                                                              hydrolysis of the C(=O)-O bond                         3.9
CN(C)COC(=O)NCF + chlorine (ClCl) = CN(C)C(Cl)OC(=O)NCF + hydrogen chloride (Cl)                               chlorination of a saturated carbon                     -31.9
CN(C)COC(=O)NCF + chlorine (ClCl) = CN(C)COC(=O)NC(F)Cl + hydrogen chloride (Cl)                               chlorination of a saturated carbon                     -28.9
CN(C)COC(=O)NCF + water (O) = CN(C)COC(=O)O + NCF                                                              hydrolysis of the C(=O)-N bond                         3.9
CCc1ccc(C=O)[nH]1 + methanol (CO) = CCc1ccc(C(O)OC)[nH]1                                                       addition of methanol to the carbonyl group             -4.6
CCc1ccc(C=O)[nH]1 + hydrogen peroxide (OO) = CCc1ccc(C(=O)O)[nH]1 + water (O)                                  oxidation of the C(=O)-H group with hydrogen peroxide  -86.0
CCc1ccc(C=O)[nH]1 + methane (C) = ethane (CC) + Cc1ccc(C=O)[nH]1                                               exchange of groups with methane                        2.3
CCc1ccc(C=O)[nH]1 + methylamine (CN) = CCc1ccc(C=NC)[nH]1 + water (O)                                          imine formation with methylamine                       -4.3
CC(=O)Nc1c[nH]c(OC(C)=O)n1 + water (O) = acetic acid (CC(=O)O) + CC(=O)Oc1nc(N)c[nH]1                          hydrolysis of the C(=O)-N bond                         5.5
CC(=O)Nc1c[nH]c(OC(C)=O)n1 + chlorine (ClCl) = CC(=O)Nc1c[nH]c(OC(=O)CCl)n1 + hydrogen chloride (Cl)           chlorination of a saturated carbon                     -22.0
CC(=O)Nc1c[nH]c(OC(C)=O)n1 + nitric acid (O[N+](=O)[O-]) = CC(=O)Nc1nc(OC(C)=O)[nH]c1[N+](=O)[O-] + water (O)  nitration of the aromatic ring with nitric acid        -27.2
CC(=O)Nc1c[nH]c(OC(C)=O)n1 + methane (C) = ethane (CC) + CC(=O)Nc1c[nH]c(OC=O)n1                               exchange of groups with methane                        10.9
C#Cc1cc(C(C)C)on1 + chlorine (ClCl) = C#Cc1cc(C(C)CCl)on1 + hydrogen chloride (Cl)                             chlorination of a saturated carbon                     -27.7
C#Cc1cc(C(C)C)on1 + chlorine (ClCl) = C#Cc1cc(C(C)(C)Cl)on1 + hydrogen chloride (Cl)                           chlorination of a saturated carbon                     -30.0
C#Cc1cc(C(C)C)on1 + hydrogen ([H][H]) = C=Cc1cc(C(C)C)on1                                                      hydrogenation of the C#C bond to C=C                   -44.6
C#Cc1cc(C(C)C)on1 + chlorine (ClCl) = C#Cc1noc(C(C)C)c1Cl + hydrogen chloride (Cl)                             chlorination of the aromatic ring                      -25.1
O=CC=CC=Cc1ccco1 + nitric acid (O[N+](=O)[O-]) = O=CC=CC=Cc1occc1[N+](=O)[O-] + water (O)                      nitration of the aromatic ring with nitric acid        -26.9
O=CC=CC=Cc1ccco1 + hydrogen chloride (Cl) = O=CC=CCC(Cl)c1ccco1                                                addition of hydrogen chloride to the C=C bond          -4.1
O=CC=CC=Cc1ccco1 + hydrogen peroxide (OO) = O=C(O)C=CC=Cc1ccco1 + water (O)                                    oxidation of the C(=O)-H group with hydrogen peroxide  -86.8
O=CC=CC=Cc1ccco1 + hydrogen chloride (Cl) = O=CC(Cl)CC=Cc1ccco1                                                addition of hydrogen chloride to the C=C bond          -4.0
[N-]=[N+]=NC(=O)CBr + methane (C) = bromoethane (CCBr) + [N-]=[N+]=NC=O                                        exchange of groups with methane                        4.8
[N-]=[N+]=NC(=O)CBr + ammonia (N) = [N-]=[N+]=NC(=O)CN + hydrogen bromide (Br)                                 exchange of bromine for amino                          0.1
[N-]=[N+]=NC(=O)CBr = O=C=NCBr + nitrogen (N#N)                                                                rearrangement of the acyl azide to the isocyanate      -53.3
[N-]=[N+]=NC(=O)CBr + chlorine (ClCl) = [N-]=[N+]=NC(=O)C(Cl)Br + hydrogen chloride (Cl)                       chlorination of a saturated carbon                     -23.0